## Geometry (calculated, isolated molecules, Å, at the energy minimum)

### Clc1[nH]ccc1Cc1ccccc1CCCc1ccccc1, C20H20ClN

42
Clc1[nH]ccc1Cc1ccccc1CCCc1ccccc1
H 4.87 -4.62 -1.54
H -3.21 -0.27 -0.99
C -3.71 1.32 1.53
C 4.11 -1.56 -0.29
H -0.49 4.62 -2.56
C 4.30 -3.84 -1.06
C -2.11 3.20 -2.50
H -0.31 0.69 1.20
H 1.80 0.48 -1.00
C 3.01 -4.09 -0.60
C 2.28 -3.08 0.01
H 1.28 -3.28 0.37
H 2.67 0.01 1.29
C 0.30 1.13 0.41
C 2.01 -0.70 0.80
C -2.61 -0.53 2.12
H 0.85 3.42 -0.87
H -4.47 1.67 3.60
H 2.58 -5.07 -0.71
C -2.87 0.27 1.04
H 4.55 -0.58 -0.17
C -0.57 1.84 -0.59
H 0.96 1.85 0.89
H -2.71 3.72 -3.24
H -3.53 1.63 -2.22
C 2.82 -1.80 0.18
C 1.15 0.04 -0.24
C -0.87 3.71 -2.12
C -3.91 1.11 2.87
H 5.85 -2.37 -1.26
C 4.85 -2.57 -0.90
N -3.23 -0.03 3.23
Cl -1.66 -1.94 2.22
C -2.57 2.03 -1.93
H 1.35 -1.12 1.56
C -1.82 1.34 -0.98
C -0.12 3.03 -1.17
H -4.09 2.14 0.96
C -2.39 0.07 -0.36
H -3.18 -0.44 4.14
H 0.52 -0.68 -0.76
H -1.64 -0.72 -0.37

Rotational constants (GHz): 0.337, 0.158, 0.118

### N#CCCN(C=O)Cc1ccc(C#N)cc1, C12H11N3O

27
N#CCCN(C=O)Cc1ccc(C#N)cc1
H -1.18 2.07 -1.23
C -1.08 0.71 -2.88
H 1.59 -1.17 -0.81
C -0.86 -0.95 -4.68
H 0.00 -1.80 2.01
H -1.70 -0.91 3.55
H 0.94 -2.02 -3.04
H 1.63 1.58 0.38
N -1.17 -1.36 -5.72
C 0.26 0.51 -0.88
H -1.83 1.22 -3.47
C -0.86 -0.28 3.24
H 2.85 0.39 1.65
O 2.21 -1.07 2.91
C -1.31 1.11 3.16
C 0.67 1.06 0.47
C -0.48 -0.45 -3.39
C 0.49 -1.12 -2.64
H -1.07 -0.70 1.12
C 2.03 -0.24 2.05
H -0.08 -0.37 4.00
C 0.85 -0.64 -1.39
C -0.31 -0.76 1.90
C -0.71 1.18 -1.63
N -1.64 2.21 3.04
N 0.83 0.02 1.47
H -0.06 1.79 0.81

Rotational constants (GHz): 1.065, 0.258, 0.228